## Calculated electron affinities of radicals (isolated molecules, 298.15 K, ±0.5 kcal/mol)

radical: anion | electron affinity (kcal/mol)
[NH]c1ccc(Cl)nn1: [NH-]c1ccc(Cl)nn1 | 59.9
[NH]c1ccc(F)nn1: [NH-]c1ccc(F)nn1 | 56.1
[NH]c1ccc(N)nn1: [NH-]c1ccc(N)nn1 | 43.9
[NH]c1ccc(S)nn1: [NH-]c1ccc(S)nn1 | 55.0
Nc1ccc([S])nn1: Nc1ccc([S-])nn1 | 59.1